Distorted molecules: calculated positions (Å) and forces (eV/Å, ±0.009); atoms in the order of the SMILES, hydrogens last

COc1ccc([C@H](C#N)COC(F)(F)F)cc1

Energy above the relaxed shape: 0.631 eV

| atom | x (Å) | y (Å) | z (Å) | Fx (eV/Å) | Fy (eV/Å) | Fz (eV/Å) |
| --- | --- | --- | --- | --- | --- | --- |
| C1 | 1.378 | -2.618 | -3.814 | -2.615 | -0.803 | 0.727 |
| O2 | 2.066 | -1.838 | -2.915 | 1.424 | 1.176 | 1.276 |
| C3 | 1.468 | -1.380 | -1.771 | -2.848 | -1.846 | -2.141 |
| C4 | 0.107 | -1.650 | -1.485 | 0.034 | -1.136 | -1.291 |
| C5 | -0.452 | -1.153 | -0.334 | -1.412 | -0.337 | 0.265 |
| C6 | 0.269 | -0.373 | 0.533 | 0.873 | 1.197 | 0.604 |
| C7 | -0.366 | 0.268 | 1.765 | 0.089 | -0.701 | -0.537 |
| C8 | -1.486 | -0.533 | 2.283 | 5.382 | 3.702 | -2.244 |
| N9 | -2.352 | -1.102 | 2.669 | -5.214 | -3.493 | 2.274 |
| C10 | -0.811 | 1.676 | 1.448 | -0.330 | 0.090 | -1.230 |
| O11 | -1.170 | 2.289 | 2.652 | -0.618 | 0.573 | 1.548 |
| C12 | -1.871 | 3.430 | 2.566 | 1.438 | 1.525 | 0.767 |
| F13 | -1.183 | 4.378 | 1.882 | -0.019 | -0.327 | 0.004 |
| F14 | -3.006 | 3.297 | 1.947 | -1.115 | -0.276 | -0.178 |
| F15 | -2.068 | 3.969 | 3.797 | 0.034 | -1.189 | -1.127 |
| C16 | 1.611 | -0.046 | 0.219 | -1.860 | -1.347 | -0.188 |
| C17 | 2.153 | -0.599 | -0.926 | 3.562 | 1.959 | 0.850 |
| H18 | 2.027 | -2.896 | -4.601 | 0.645 | 0.010 | -0.736 |
| H19 | 1.001 | -3.543 | -3.329 | 0.281 | 0.278 | -0.214 |
| H20 | 0.464 | -2.103 | -4.181 | 0.617 | -0.139 | -0.132 |
| H21 | -0.539 | -2.298 | -2.135 | 0.958 | 0.796 | 0.625 |
| H22 | -1.505 | -1.399 | -0.103 | 0.725 | 0.175 | -0.146 |
| H23 | 0.405 | 0.317 | 2.514 | 0.176 | 0.050 | 0.544 |
| H24 | -1.674 | 1.655 | 0.752 | 0.508 | 0.024 | 0.268 |
| H25 | 0.017 | 2.233 | 1.004 | -0.088 | -0.132 | -0.120 |
| H26 | 2.195 | 0.522 | 0.896 | 0.492 | 0.542 | 0.366 |
| H27 | 3.221 | -0.354 | -1.167 | -1.121 | -0.371 | 0.167 |

O=C(CO)O/N=C\Cl

Energy above the relaxed shape: 1.403 eV

| atom | x (Å) | y (Å) | z (Å) | Fx (eV/Å) | Fy (eV/Å) | Fz (eV/Å) |
| --- | --- | --- | --- | --- | --- | --- |
| O1 | -1.767 | -1.085 | 1.007 | 2.958 | 3.478 | -1.281 |
| C2 | -0.896 | -0.313 | 0.520 | -0.238 | -9.499 | 1.365 |
| C3 | -1.050 | 0.932 | -0.021 | 0.269 | 6.781 | -1.716 |
| O4 | -2.337 | 1.438 | 0.226 | -1.750 | -2.399 | 1.304 |
| O5 | 0.387 | -1.009 | 0.267 | -2.733 | 0.701 | 1.055 |
| N6 | 1.263 | -0.194 | -0.372 | -2.190 | 2.091 | 0.114 |
| C7 | 2.370 | -0.686 | -0.535 | 5.167 | -0.032 | -1.091 |
| Cl8 | 2.881 | -2.250 | -0.051 | -0.070 | -0.183 | 0.049 |
| H9 | -0.890 | 1.039 | -1.180 | 0.401 | -0.604 | 2.307 |
| H10 | -0.319 | 1.655 | 0.574 | -0.921 | -1.358 | -1.598 |
| H11 | -2.841 | 0.638 | 0.653 | 1.092 | 2.199 | -1.097 |
| H12 | 3.242 | -0.045 | -0.959 | -1.987 | -1.176 | 0.591 |

CP(C)c1cc[nH]n1

Energy above the relaxed shape: 1.045 eV

| atom | x (Å) | y (Å) | z (Å) | Fx (eV/Å) | Fy (eV/Å) | Fz (eV/Å) |
| --- | --- | --- | --- | --- | --- | --- |
| C1 | -0.951 | -2.120 | -0.433 | 1.087 | 6.028 | -2.347 |
| P2 | 0.009 | -1.204 | 0.942 | 0.348 | -0.132 | -1.352 |
| C3 | -1.340 | -0.376 | 1.808 | -3.176 | -1.593 | -2.285 |
| C4 | 0.618 | 0.253 | -0.079 | 0.861 | -2.247 | 2.256 |
| C5 | 1.960 | 0.667 | -0.123 | 0.874 | 1.314 | -0.715 |
| C6 | 1.922 | 1.826 | -0.948 | 2.681 | -1.420 | 0.671 |
| N7 | 0.671 | 1.934 | -1.314 | -3.211 | 1.187 | -0.909 |
| N8 | -0.173 | 1.036 | -0.741 | -0.411 | 0.871 | -1.397 |
| H9 | -1.623 | -2.787 | -0.100 | -1.819 | -2.810 | 1.206 |
| H10 | -0.233 | -2.420 | -1.225 | -0.604 | -0.272 | 0.703 |
| H11 | -1.653 | -1.244 | -0.965 | 1.790 | -2.098 | 1.226 |
| H12 | -1.996 | 0.211 | 1.079 | 0.734 | -0.887 | 0.811 |
| H13 | -1.984 | -1.160 | 2.310 | 0.673 | 0.862 | -0.506 |
| H14 | -1.036 | 0.299 | 2.507 | 1.166 | 1.678 | 2.049 |
| H15 | 2.863 | 0.251 | 0.339 | -0.755 | 0.134 | -0.230 |
| H16 | 2.765 | 2.435 | -1.347 | -1.129 | -0.485 | 0.442 |
| H17 | 0.175 | 2.594 | -1.914 | 0.892 | -0.130 | 0.379 |